Calculated conformers (gas phase, atoms numbered as in the SMILES, hydrogens last, ±0.1 kcal/mol)

CC(C)[C@@]1(C(=O)O)CCC[C@@H](Cl)C1:

conformer,shape,relative energy (kcal/mol)
1,C1-C2-C4-C5 176°; C2-C4-C5-O6 -114°; C4-C5-O7-H21 -179°; C2 on C4 equatorial; C5 on C4 axial; Cl12 on C11 equatorial,0.00
2,C1-C2-C4-C5 -61°; C2-C4-C5-O6 107°; C4-C5-O7-H21 178°; C2 on C4 equatorial; C5 on C4 axial; Cl12 on C11 equatorial,0.41
3,C1-C2-C4-C5 63°; C2-C4-C5-O6 87°; C4-C5-O7-H21 178°; C2 on C4 equatorial; C5 on C4 axial; Cl12 on C11 equatorial,0.47
4,C1-C2-C4-C5 177°; C2-C4-C5-O6 73°; C4-C5-O7-H21 177°; C2 on C4 equatorial; C5 on C4 axial; Cl12 on C11 equatorial,0.80
5,C1-C2-C4-C5 -52°; C2-C4-C5-O6 -76°; C4-C5-O7-H21 -177°; C2 on C4 equatorial; C5 on C4 axial; Cl12 on C11 equatorial,1.14

CC(C)[C@@]1(C(=O)O)CCC[C@H](Cl)C1:

conformer,shape,relative energy (kcal/mol)
1,C1-C2-C4-C5 -173°; C2-C4-C5-O6 112°; C4-C5-O7-H21 180°; C2 on C4 equatorial; C5 on C4 axial; Cl12 on C11 axial,0.00
2,C1-C2-C4-C5 -51°; C2-C4-C5-O6 -79°; C4-C5-O7-H21 -178°; C2 on C4 axial; C5 on C4 equatorial; Cl12 on C11 equatorial,0.29
3,C1-C2-C4-C5 -55°; C2-C4-C5-O6 -69°; C4-C5-O7-H21 -178°; C2 on C4 equatorial; C5 on C4 axial; Cl12 on C11 axial,0.65
4,C1-C2-C4-C5 -178°; C2-C4-C5-O6 -63°; C4-C5-O7-H21 -179°; C2 on C4 equatorial; C5 on C4 axial; Cl12 on C11 axial,0.99
5,C1-C2-C4-C5 -59°; C2-C4-C5-O6 -13°; C4-C5-O7-H21 177°; C2 on C4 axial; C5 on C4 equatorial; Cl12 on C11 equatorial,1.48

CC(C)[C@@]1(C(=O)O)CCN(P(C)C)N1:

conformer,shape,relative energy (kcal/mol)
1,C1-C2-C4-C5 -64°; C2-C4-C5-O6 79°; C4-C5-O7-H22 -7°; C9-N10-P11-C12 90°,0.00
2,C1-C2-C4-C5 52°; C2-C4-C5-O6 -130°; C4-C5-O7-H22 178°; C9-N10-P11-C12 168°; hydrogen bond N14-H···O6 2.14 Å,1.26
3,C1-C2-C4-C5 57°; C2-C4-C5-O6 75°; C4-C5-O7-H22 -7°; C9-N10-P11-C12 165°,1.47
4,C1-C2-C4-C5 -65°; C2-C4-C5-O6 79°; C4-C5-O7-H22 -7°; C9-N10-P11-C12 -60°,1.48
5,C1-C2-C4-C5 61°; C2-C4-C5-O6 80°; C4-C5-O7-H22 -8°; C9-N10-P11-C12 -65°,1.57